# Conformers, calculated (isolated molecules, atoms numbered as in the SMILES, hydrogens last, machine-learned potential, ±0.4 kJ/mol)

## O/N=C\c1ncnc2c1N[C@@H]1CCN[C@H]21

| conformer | shape | ΔE (kJ/mol) |
| --- | --- | --- |
| 1 | H16-O1-N2-C3 175°; N2-C3-C4-N5 -147°; hydrogen bond N10-H···O1 2.01 Å | 0.00 |
| 2 | H16-O1-N2-C3 -175°; N2-C3-C4-N5 147°; hydrogen bond N10-H···O1 2.01 Å | 0.46 |
| 3 | H16-O1-N2-C3 2°; N2-C3-C4-N5 -3°; hydrogen bond O1-H···N5 1.75 Å | 4.46 |
| 4 | H16-O1-N2-C3 -1°; N2-C3-C4-N5 2°; hydrogen bond O1-H···N5 1.75 Å | 5.09 |

## C=CCCNC(=O)CN

| conformer | shape | ΔE (kJ/mol) |
| --- | --- | --- |
| 1 | C1-C2-C3-C4 -112°; C2-C3-C4-N5 63°; C3-C4-N5-C6 81°; C4-N5-C6-O7 6°; N5-C6-C8-N9 18°; hydrogen bond N5-H···N9 2.17 Å | 0.00 |
| 2 | C1-C2-C3-C4 -110°; C2-C3-C4-N5 64°; C3-C4-N5-C6 80°; C4-N5-C6-O7 7°; N5-C6-C8-N9 -10° | 0.27 |
| 3 | C1-C2-C3-C4 -115°; C2-C3-C4-N5 -176°; C3-C4-N5-C6 83°; C4-N5-C6-O7 1°; N5-C6-C8-N9 16° | 2.11 |
| 4 | C1-C2-C3-C4 116°; C2-C3-C4-N5 62°; C3-C4-N5-C6 83°; C4-N5-C6-O7 3°; N5-C6-C8-N9 -10° | 2.19 |
| 5 | C1-C2-C3-C4 117°; C2-C3-C4-N5 63°; C3-C4-N5-C6 86°; C4-N5-C6-O7 0°; N5-C6-C8-N9 16° | 2.71 |

## CN[C@@H]1C[C@@H](C)N[C@H](OC)C1

| conformer | shape | ΔE (kJ/mol) |
| --- | --- | --- |
| 1 | C1-N2-C3-C4 -164°; N7-C8-O9-C10 64°; N2 on C3 axial; C6 on C5 equatorial; O9 on C8 axial; hydrogen bond N2-H···O9 2.20 Å | 0.00 |
| 2 | C1-N2-C3-C4 -91°; N7-C8-O9-C10 62°; N2 on C3 axial; C6 on C5 equatorial; O9 on C8 axial | 7.11 |
| 3 | C1-N2-C3-C4 -75°; N7-C8-O9-C10 -66°; N2 on C3 equatorial; C6 on C5 axial; O9 on C8 equatorial | 13.05 |
| 4 | C1-N2-C3-C4 -175°; N7-C8-O9-C10 -66°; N2 on C3 equatorial; C6 on C5 axial; O9 on C8 equatorial | 14.00 |
| 5 | C1-N2-C3-C4 -74°; N7-C8-O9-C10 161°; N2 on C3 equatorial; C6 on C5 axial; O9 on C8 equatorial | 16.62 |

## CN[C@@H]1C[C@H](C)N[C@@H](OC)C1

| conformer | shape | ΔE (kJ/mol) |
| --- | --- | --- |
| 1 | C1-N2-C3-C4 -72°; N7-C8-O9-C10 -63°; N2 on C3 equatorial; C6 on C5 equatorial; O9 on C8 axial | 0.00 |
| 2 | C1-N2-C3-C4 -63°; N7-C8-O9-C10 -166°; N2 on C3 equatorial; C6 on C5 equatorial; O9 on C8 axial | 4.20 |
| 3 | C1-N2-C3-C4 -172°; N7-C8-O9-C10 -64°; N2 on C3 equatorial; C6 on C5 equatorial; O9 on C8 axial | 8.31 |
| 4 | C1-N2-C3-C4 56°; N7-C8-O9-C10 -167°; N2 on C3 equatorial; C6 on C5 equatorial; O9 on C8 axial | 9.83 |
| 5 | C1-N2-C3-C4 59°; N7-C8-O9-C10 -63°; N2 on C3 equatorial; C6 on C5 equatorial; O9 on C8 axial | 14.36 |

## CN[C@H]1C[C@@H](C)N[C@@H](OC)C1

| conformer | shape | ΔE (kJ/mol) |
| --- | --- | --- |
| 1 | C1-N2-C3-C4 168°; N7-C8-O9-C10 -69°; N2 on C3 equatorial; C6 on C5 equatorial; O9 on C8 equatorial | 0.00 |
| 2 | C1-N2-C3-C4 63°; N7-C8-O9-C10 -69°; N2 on C3 equatorial; C6 on C5 equatorial; O9 on C8 equatorial | 2.30 |
| 3 | C1-N2-C3-C4 175°; N7-C8-O9-C10 67°; N2 on C3 equatorial; C6 on C5 equatorial; O9 on C8 equatorial | 5.69 |
| 4 | C1-N2-C3-C4 64°; N7-C8-O9-C10 67°; N2 on C3 equatorial; C6 on C5 equatorial; O9 on C8 equatorial | 6.01 |
| 5 | C1-N2-C3-C4 72°; N7-C8-O9-C10 -162°; N2 on C3 equatorial; C6 on C5 equatorial; O9 on C8 equatorial | 7.67 |

## O=C(N[C@@H]1CS[C@@H]2CCCC[C@@H]2C1)n1cnnc1

| conformer | shape | ΔE (kJ/mol) |
| --- | --- | --- |
| 1 | O1-C2-N3-C4 5°; C2-N3-C4-C5 -155°; O1-C2-N14-C15 -12°; N3 on C4 equatorial; C8 on C7 axial; C11 on C12 equatorial; S6 on C7 equatorial; C13 on C12 axial | 0.00 |
| 2 | O1-C2-N3-C4 -1°; C2-N3-C4-C5 64°; O1-C2-N14-C15 -2°; N3 on C4 equatorial; C8 on C7 axial; C11 on C12 equatorial; S6 on C7 equatorial; C13 on C12 axial | 2.56 |
| 3 | O1-C2-N3-C4 6°; C2-N3-C4-C5 -159°; O1-C2-N14-C15 -3° | 19.63 |
| 4 | O1-C2-N3-C4 -4°; C2-N3-C4-C5 -82°; O1-C2-N14-C15 -168° | 20.82 |